**Bond strengths of CC(CCc1ccccc1)CC(F)(F)F, calculated (gas phase, 298.15 K, machine-learned potential, ±0.6 kcal/mol)**

| bond | radicals formed | bond dissociation enthalpy (kcal/mol) |
| --- | --- | --- |
| C-C | [CH2]C(C)CC(F)(F)F + benzyl radical, [CH2]c1ccccc1 | 77.4 |
| C-C | methyl radical, [CH3] + FC(F)(F)C[CH]CCc1ccccc1 | 87.1 |
| C-C | C[CH]CC(F)(F)F + [CH2]Cc1ccccc1 | 87.6 |
| C-H | CC(C[CH]c1ccccc1)CC(F)(F)F + hydrogen atom, [H] | 87.7 |
| C-C | C[CH]CCc1ccccc1 + [CH2]C(F)(F)F | 90.5 |
| C-H | C[C](CCc1ccccc1)CC(F)(F)F + hydrogen atom, [H] | 95.9 |
| C-H | CC([CH]Cc1ccccc1)CC(F)(F)F + hydrogen atom, [H] | 99.3 |
| C-H | CC([CH]C(F)(F)F)CCc1ccccc1 + hydrogen atom, [H] | 100.4 |
| C-C | [CH2]C(C)CCc1ccccc1 + F[C](F)F | 100.5 |
| C-H | [CH2]C(CCc1ccccc1)CC(F)(F)F + hydrogen atom, [H] | 101.5 |
| C-C | [CH2]CC(C)CC(F)(F)F + phenyl radical, [c]1ccccc1 | 102.2 |
| C-H | CC(CCc1[c]cccc1)CC(F)(F)F + hydrogen atom, [H] | 112.2 |
| C-H | CC(CCc1c[c]ccc1)CC(F)(F)F + hydrogen atom, [H] | 112.5 |
| C-H | CC(CCc1cc[c]cc1)CC(F)(F)F + hydrogen atom, [H] | 113.0 |
| C-F | CC(CCc1ccccc1)C[C](F)F + fluorine atom, [F] | 126.6 |